## Calculated reaction enthalpies from bond strengths (gas phase, 298.15 K, bond dissociation enthalpies in kcal/mol, machine-learned potential, ±0.5 kcal/mol)

O=C(O)COC(=O)C(O)C(=O)O + hydrogen bromide (Br) → O=C(O)CBr + O=C(O)C(O)C(=O)O: ΔH -4.2 kcal/mol
  broken: C-O in O=C(O)COC(=O)C(O)C(=O)O 85.3, Br-H in hydrogen bromide (Br) 87.2
  formed: C-Br in O=C(O)CBr 62.0, O-H in O=C(O)C(O)C(=O)O 114.7

N#Cc1c[nH]c2ccccc12 + hydrogen peroxide (OO) → Oc1c[nH]c2ccccc12 + N#CO: ΔH -37.3 kcal/mol
  broken: C-C in N#Cc1c[nH]c2ccccc12 143.0, O-O in hydrogen peroxide (OO) 50.1
  formed: C-O in Oc1c[nH]c2ccccc12 112.8, C-O in N#CO 117.6

C=CCC(=O)OOC + hydrogen chloride (Cl) → C=CC(Cl)C(=O)OOC + hydrogen ([H][H]): ΔH 19.0 kcal/mol
  broken: C-H in C=CCC(=O)OOC 81.9, Cl-H in hydrogen chloride (Cl) 103.0
  formed: C-Cl in C=CC(Cl)C(=O)OOC 61.8, H-H in hydrogen ([H][H]) 104.1

O=C(O)c1ccc(S)cn1 + ammonia (N) → NS + 2-carboxypyridine (O=C(O)c1ccccn1): ΔH 15.1 kcal/mol
  broken: S-C in O=C(O)c1ccc(S)cn1 88.7, N-H in ammonia (N) 107.2
  formed: S-N in NS 66.6, C-H in 2-carboxypyridine (O=C(O)c1ccccn1) 114.2